Computed electron affinities of radicals (isolated molecules, 298.15 K, ±2 kJ/mol)

| radical | anion | electron affinity (kJ/mol) |
| --- | --- | --- |
| NC(=O)[CH]C(N)CCO | NC(=O)[CH-]C(N)CCO | 197.8 |
| [NH]C(=O)CC(N)CCO | [NH-]C(=O)CC(N)CCO | 315.3 |